## Computed geometry (isolated molecules, Å, at the energy minimum)

### NC[C@@H]1C[N@@]1OC(F)(F)F, C4H7F3N2O

Rotational constants (GHz): 2.359, 0.832, 0.711

17
C4H7F3N2O
N -2.1452 -0.0009 -0.9574
C -0.8971 -0.4138 -1.5858
C 0.2363 0.3099 -0.9275
C 1.5937 -0.2667 -0.8168
N 0.6845 -0.3040 0.3351
O 1.0963 0.7522 1.2417
C 0.5667 0.4831 2.4574
F 1.0114 -0.6569 2.9729
F -0.7638 0.4156 2.4316
F 0.9238 1.4761 3.2541
H -2.9343 -0.4532 -1.3972
H -2.1442 -0.2817 0.0152
H -0.9269 -0.1366 -2.6403
H -0.6995 -1.4904 -1.5317
H 0.1620 1.3875 -0.8929
H 1.8155 -1.2411 -1.2262
H 2.4208 0.4210 -0.7324

### CC(C)(CN)CF, C5H12FN

Rotational constants (GHz): 2.822, 2.276, 1.770

19
C5H12FN
C 0.6369 0.8365 1.4442
C 0.2605 0.1136 0.1557
C 0.5676 0.9980 -1.0495
C -1.2303 -0.2346 0.1972
N -1.6768 -0.8763 -1.0385
C 1.0794 -1.1553 0.0142
F 0.9001 -1.9789 1.1235
H 1.6975 1.0911 1.4456
H 0.0684 1.7618 1.5448
H 0.4372 0.2131 2.3143
H 0.3803 0.4738 -1.9868
H -0.0517 1.8962 -1.0269
H 1.6113 1.3138 -1.0424
H -1.3960 -0.9323 1.0180
H -1.7863 0.6813 0.4315
H -2.5405 -1.3752 -0.8822
H -1.8661 -0.1874 -1.7532
H 2.1438 -0.9223 -0.0462
H 0.7648 -1.7169 -0.8632

### O=C[C@@H]1O[C@@H]1CO, C4H6O3

Rotational constants (GHz): 4.087, 2.232, 1.749

13
C4H6O3
O 0.5400 2.2699 -1.4594
C -0.0382 1.6946 -0.5706
C -0.7985 0.4341 -0.8400
O -1.5006 -0.1648 0.2584
C -0.4010 -0.8756 -0.3089
C 0.7823 -1.0875 0.5950
O 1.0145 0.0103 1.4447
H -0.0644 2.0778 0.4581
H -1.3418 0.4487 -1.7779
H -0.6899 -1.7444 -0.8923
H 0.6195 -2.0038 1.1702
H 1.6793 -1.2242 -0.0069
H 0.1987 0.1649 1.9296

### O=C[C@@H]1O[C@H]1CO, C4H6O3

Rotational constants (GHz): 6.794, 1.446, 1.382

13
C4H6O3
O -2.5622 1.8402 -0.5404
C -2.0881 0.7405 -0.4049
C -0.6351 0.4550 -0.5341
O -0.3384 -0.9091 -0.8880
C -0.0235 -0.4690 0.4273
C 1.4478 -0.3940 0.7396
O 2.1942 0.1136 -0.3388
H -2.7077 -0.1421 -0.1642
H -0.0200 1.2093 -1.0054
H -0.6514 -0.8980 1.2030
H 1.6069 0.2734 1.5850
H 1.7923 -1.3923 1.0267
H 1.9853 -0.4274 -1.1057

### C=C[C@@H](O/C=C\F)OC(F)(F)F, C6H6F4O2

Rotational constants (GHz): 1.234, 0.608, 0.468

18
C6H6F4O2
C 2.4546 0.5425 -0.2510
C 1.2985 0.6281 -0.9014
C -0.0442 0.7568 -0.2499
O -0.9880 -0.1214 -0.7978
C -0.6523 -1.4445 -0.7332
C -1.4348 -2.3812 -1.2523
F -2.5825 -2.0819 -1.8713
O 0.1159 0.5279 1.1490
C -0.7531 1.1671 1.9565
F -0.4661 0.8345 3.2013
F -2.0200 0.8503 1.7111
F -0.6533 2.4955 1.8420
H 2.4955 0.5524 0.8276
H 3.3836 0.4610 -0.7948
H 1.2591 0.6185 -1.9829
H -0.4678 1.7463 -0.4108
H 0.2631 -1.7191 -0.2319
H -1.2081 -3.4327 -1.2100

### C[Si](C)(C)n1cnnc1NC(=O)[C@@H]1CCO[C@@H]1S(N)(=O)=O, C10H19N5O4SSi

Rotational constants (GHz): 0.483, 0.198, 0.159

40
C10H19N5O4SSi
C 1.9787 1.8835 -1.3514
Si 2.5403 0.1173 -1.3083
C 3.3726 -0.4032 0.2592
C 3.6748 -0.2020 -2.7506
N 1.1253 -0.9463 -1.6419
C 1.2016 -2.1499 -2.3112
N 0.0338 -2.6876 -2.5154
N -0.8877 -1.8311 -1.9532
C -0.2174 -0.8278 -1.4498
N -0.8853 0.2325 -0.8349
C -0.6507 0.5717 0.4819
O 0.4267 0.4154 1.0095
C -1.8391 1.2466 1.1584
C -1.3772 2.0026 2.4069
C -1.5453 0.9459 3.4793
O -2.7939 0.3305 3.1484
C -2.9279 0.2986 1.7518
S -2.8996 -1.4499 1.2710
N -3.3178 -1.3889 -0.3158
O -1.5515 -1.9119 1.3698
O -3.9650 -2.0678 1.9880
H 1.3949 2.1550 -0.4758
H 2.8609 2.5259 -1.3827
H 1.3908 2.0857 -2.2471
H 2.7296 -0.2450 1.1206
H 3.6397 -1.4602 0.2133
H 4.2952 0.1649 0.3938
H 3.1791 -0.0308 -3.7062
H 4.0740 -1.2164 -2.7491
H 4.5270 0.4777 -2.6894
H 2.1343 -2.5821 -2.6273
H -1.8568 0.2569 -1.1102
H -2.3085 1.9015 0.4247
H -0.3541 2.3548 2.3101
H -2.0416 2.8424 2.6030
H -1.6429 1.3395 4.4864
H -0.7393 0.2117 3.4381
H -3.9298 0.6366 1.4814
H -2.6085 -1.8157 -0.9229
H -4.2392 -1.7806 -0.4525